A relaxed molecule: calculated positions (Å); atoms in no particular order

{"atoms": ["H", "C", "C", "H", "H", "H", "O", "C", "C", "C", "C", "H", "H", "C", "C", "O", "C", "H", "H", "H", "C", "C", "N", "H", "H"],
 "positions": [[-1.098, -0.924, 0.156], [1.365, -0.977, 3.416], [0.591, -0.565, 2.188], [-0.803, -0.941, 3.877], [0.852, -1.073, 1.272], [2.144, -1.712, 3.288], [-0.958, -1.632, -4.536], [-0.443, 0.015, -3.007], [-0.851, -0.799, -1.962], [-0.24, 0.963, -0.41], [-0.055, -1.416, 3.261], [0.344, 1.897, -3.642], [0.183, 1.405, 2.996], [0.139, 1.761, -1.497], [-0.75, -0.316, -0.666], [-0.228, 0.264, -5.288], [0.183, 0.843, 2.067], [1.578, -0.205, 4.141], [0.519, 2.757, -1.314], [-1.247, -1.779, -2.172], [0.047, 1.294, -2.799], [-0.14, 1.51, 0.95], [-0.551, -0.489, -4.38], [-0.247, -2.452, 3.025], [-0.333, 2.573, 1.038]]}

Bonds of each atom but hydrogen, with their lengths:
C2: C3 1.509, H6 1.079, C11 1.494, H18 1.080
C3: C2 1.509, H5 1.079, C11 1.514, C17 1.471
O7: N23 1.223
C8: C9 1.386, C21 1.385, N23 1.467
C9: C8 1.386, C15 1.387, H20 1.078
C10: C14 1.401, C15 1.401, C22 1.469
C11: C2 1.494, C3 1.514, H4 1.079, H24 1.080
C14: C10 1.401, H19 1.082, C21 1.386
C15: H1 1.080, C9 1.387, C10 1.401
O16: N23 1.223
C17: C3 1.471, H13 1.086, C22 1.340
C21: C8 1.385, H12 1.078, C14 1.386
C22: C10 1.469, C17 1.340, H25 1.084
N23: O7 1.223, C8 1.467, O16 1.223

Double bonds: O7=N23, C17=C22
Aromatic bonds: C8:C9, C8:C21, C9:C15, C10:C14, C10:C15, C14:C21

C22=C17 Z: C10 and C3 on the same side

SMILES: O=[N+]([O-])c1ccc(/C=C\C2CC2)cc1

Atoms in the order of the SMILES: O7, N23, O16, C8, C21, C14, C10, C22, C17, C3, C2, C11, C15, C9